**Calculated effects of one substituent (gas phase, 298.15 K, ±2 kJ/mol)**

**Bond dissociation enthalpy**

substituent: molecule, product, bond dissociation enthalpy (kJ/mol)
carbamoyl: CNC(=O)NCC(N)=O, CN[C]=O + [NH]CC(N)=O, 392
hydroxy: CNC(=O)NCO, CN[C]=O + [NH]CO, 402
cyclopropyl: CNC(=O)NCC1CC1, CN[C]=O + [NH]CC1CC1, 392
acetoxy: CNC(=O)NCOC(C)=O, CN[C]=O + CC(=O)OC[NH], 406
benzyl: CNC(=O)NCCc1ccccc1, CN[C]=O + [NH]CCc1ccccc1, 399
methoxycarbonyl: CNC(=O)NCC(=O)OC, CN[C]=O + COC(=O)C[NH], 394
phenyl: CNC(=O)NCc1ccccc1, CN[C]=O + [NH]Cc1ccccc1, 395
methylsulfonyl: CNC(=O)NCS(C)(=O)=O, CN[C]=O + CS(=O)(=O)C[NH], 403
aminomethyl: CNC(=O)NCCN, CN[C]=O + [NH]CCN, 395
acetyl: CNC(=O)NCC(C)=O, CN[C]=O + CC(=O)C[NH], 397
bromo: CNC(=O)NCBr, CN[C]=O + [NH]CBr, 397
hydroxymethyl: CNC(=O)NCCO, CN[C]=O + [NH]CCO, 393
chloro: CNC(=O)NCCl, CN[C]=O + [NH]CCl, 394
fluoro: CNC(=O)NCF, CN[C]=O + [NH]CF, 393
nitro: CNC(=O)NC[N+](=O)[O-], CN[C]=O + [NH]C[N+](=O)[O-], 396
formyl: CNC(=O)NCC=O, CN[C]=O + [NH]CC=O, 397
mercapto: CNC(=O)NCS, CN[C]=O + [NH]CS, 396
methylthio: CNC(=O)NCSC, CN[C]=O + CSC[NH], 395
methyl: CCNC(=O)NC, CC[NH] + CN[C]=O, 391
ethyl: CCCNC(=O)NC, CCC[NH] + CN[C]=O, 391
cyano: CNC(=O)NCC#N, CN[C]=O + N#CC[NH], 394
isopropyl: CNC(=O)NCC(C)C, CN[C]=O + CC(C)C[NH], 392
trifluoromethyl: CNC(=O)NCC(F)(F)F, CN[C]=O + [NH]CC(F)(F)F, 396
carboxy: CNC(=O)NCC(=O)O, CN[C]=O + [NH]CC(=O)O, 394
ethynyl: C#CCNC(=O)NC, C#CC[NH] + CN[C]=O, 391
tert-butyl: CNC(=O)NCC(C)(C)C, CN[C]=O + CC(C)(C)C[NH], 390
acetamido: CNC(=O)NCNC(C)=O, CN[C]=O + CC(=O)NC[NH], 408
methoxy: CNC(=O)NCOC, CN[C]=O + COC[NH], 400
dimethylamino: CNC(=O)NCN(C)C, CN[C]=O + CN(C)C[NH], 394
vinyl: C=CCNC(=O)NC, C=CC[NH] + CN[C]=O, 394
amino: CNC(=O)NCN, CN[C]=O + [NH]CN, 395
H: CNC(=O)NC, C[NH] + CN[C]=O, 390

hydroperoxy: CS(=O)(=O)Cc1cccc(OO)c1, CS(=O)(=O)Cc1[c]c(OO)ccc1 + [H], 483
diazomethyl: CS(=O)(=O)Cc1cccc(C=[N+]=[N-])c1, CS(=O)(=O)Cc1[c]c(C=[N+]=[N-])ccc1 + [H], 475
sulfooxy: CS(=O)(=O)Cc1cccc(OS(=O)(=O)O)c1, CS(=O)(=O)Cc1[c]c(OS(=O)(=O)O)ccc1 + [H], 470
dihydroxyboryl: CS(=O)(=O)Cc1cccc(B(O)O)c1, CS(=O)(=O)Cc1[c]c(B(O)O)ccc1 + [H], 465
azidocarbonyl: CS(=O)(=O)Cc1cccc(C(=O)N=[N+]=[N-])c1, CS(=O)(=O)Cc1[c]c(C(=O)N=[N+]=[N-])ccc1 + [H], 476
oxiranyl: CS(=O)(=O)Cc1cccc(C2CO2)c1, CS(=O)(=O)Cc1[c]c(C2CO2)ccc1 + [H], 476
fluoro: CS(=O)(=O)Cc1cccc(F)c1, CS(=O)(=O)Cc1[c]c(F)ccc1 + [H], 483
acetyl: CC(=O)c1cccc(CS(C)(=O)=O)c1, CC(=O)c1[c]c(CS(C)(=O)=O)ccc1 + [H], 471
H: CS(=O)(=O)Cc1ccccc1, CS(=O)(=O)Cc1[c]cccc1 + [H], 472
methylthio: CSc1cccc(CS(C)(=O)=O)c1, CSc1[c]c(CS(C)(=O)=O)ccc1 + [H], 474

**Proton affinity**

substituent: molecule, product, proton affinity (kJ/mol)
formyl: C=Cc1c[nH]c(C=O)n1, C=Cc1c[nH]c(C=O)[nH+]1, 910
dimethylamino: C=Cc1c[nH]c(N(C)C)n1, C=Cc1c[nH]c(N(C)C)[nH+]1, 994
H: C=Cc1c[nH]cn1, C=Cc1c[nH]c[nH+]1, 950
amino: C=Cc1c[nH]c(N)n1, C=Cc1c[nH]c(N)[nH+]1, 971
carboxy: C=Cc1c[nH]c(C(=O)O)n1, C=Cc1c[nH]c(C(=O)O)[nH+]1, 922
hydroxymethyl: C=Cc1c[nH]c(CO)n1, C=Cc1c[nH]c(CO)[nH+]1, 966
ethynyl: C#Cc1nc(C=C)c[nH]1, C#Cc1[nH]cc(C=C)[nH+]1, 950
benzyl: C=Cc1c[nH]c(Cc2ccccc2)n1, C=Cc1c[nH]c(Cc2ccccc2)[nH+]1, 985
methoxycarbonyl: C=Cc1c[nH]c(C(=O)OC)n1, C=Cc1c[nH]c(C(=O)OC)[nH+]1, 945
aminomethyl: C=Cc1c[nH]c(CN)n1, C=Cc1c[nH]c(CN)[nH+]1, 979
bromo: C=Cc1c[nH]c(Br)n1, C=Cc1c[nH]c(Br)[nH+]1, 932
methoxy: C=Cc1c[nH]c(OC)n1, C=Cc1c[nH]c(OC)[nH+]1, 950
methylthio: C=Cc1c[nH]c(SC)n1, C=Cc1c[nH]c(SC)[nH+]1, 958
methyl: C=Cc1c[nH]c(C)n1, C=Cc1c[nH]c(C)[nH+]1, 970
ethyl: C=Cc1c[nH]c(CC)n1, C=Cc1c[nH]c(CC)[nH+]1, 977
acetoxy: C=Cc1c[nH]c(OC(C)=O)n1, C=Cc1c[nH]c(OC(C)=O)[nH+]1, 956
acetyl: C=Cc1c[nH]c(C(C)=O)n1, C=Cc1c[nH]c(C(C)=O)[nH+]1, 924
cyclopropyl: C=Cc1c[nH]c(C2CC2)n1, C=Cc1c[nH]c(C2CC2)[nH+]1, 975
hydroxy: C=Cc1c[nH]c(O)n1, C=Cc1c[nH]c(O)[nH+]1, 930
isopropyl: C=Cc1c[nH]c(C(C)C)n1, C=Cc1c[nH]c(C(C)C)[nH+]1, 978
chloro: C=Cc1c[nH]c(Cl)n1, C=Cc1c[nH]c(Cl)[nH+]1, 927
mercapto: C=Cc1c[nH]c(S)n1, C=Cc1c[nH]c(S)[nH+]1, 944
fluoro: C=Cc1c[nH]c(F)n1, C=Cc1c[nH]c(F)[nH+]1, 908
carbamoyl: C=Cc1c[nH]c(C(N)=O)n1, C=Cc1c[nH]c(C(N)=O)[nH+]1, 912
vinyl: C=Cc1c[nH]c(C=C)n1, C=Cc1c[nH]c(C=C)[nH+]1, 964
nitro: C=Cc1c[nH]c([N+](=O)[O-])n1, C=Cc1c[nH]c([N+](=O)[O-])[nH+]1, 881
methylsulfonyl: C=Cc1c[nH]c(S(C)(=O)=O)n1, C=Cc1c[nH]c(S(C)(=O)=O)[nH+]1, 911
cyano: C=Cc1c[nH]c(C#N)n1, C=Cc1c[nH]c(C#N)[nH+]1, 890
acetamido: C=Cc1c[nH]c(NC(C)=O)n1, C=Cc1c[nH]c(NC(C)=O)[nH+]1, 955
trifluoromethyl: C=Cc1c[nH]c(C(F)(F)F)n1, C=Cc1c[nH]c(C(F)(F)F)[nH+]1, 904
tert-butyl: C=Cc1c[nH]c(C(C)(C)C)n1, C=Cc1c[nH]c(C(C)(C)C)[nH+]1, 984
phenyl: C=Cc1c[nH]c(-c2ccccc2)n1, C=Cc1c[nH]c(-c2ccccc2)[nH+]1, 976